**Acidities, computed (gas phase, 298.15 K, from a machine-learned potential, ±0.02 eV)**

**O=CC1CC(Br)CCC1=O**

ion formed             atom  deprotonation enthalpy (eV)
O=C[C-]1CC(Br)CCC1=O   C     14.350
O=CC1CC(Br)C[CH-]C1=O  C     15.176

**O=CC1CN1CO**

ion formed     atom  deprotonation enthalpy (eV)
O=CC1CN1C[O-]  O     15.469
O=C[C-]1CN1CO  C     15.708

**O=Cc1c[nH]c(Br)n1**

ion formed         atom  deprotonation enthalpy (eV)
O=Cc1c[n-]c(Br)n1  N     14.083

**COC(=O)c1cc2cccc(N)c2[nH]1**

ion formed                      atom  deprotonation enthalpy (eV)
COC(=O)c1cc2cccc(N)c2[n-]1      N     14.811
COC(=O)c1cc2cccc([NH-])c2[nH]1  N     15.439

**N#CC[SiH2][N+](=O)[O-]**

ion formed                  atom  deprotonation enthalpy (eV)
N#C[CH-][SiH2][N+](=O)[O-]  C     14.449

**O=C(OC1CC1)C1CCCc2nncnc2C1**

ion formed                     atom  deprotonation enthalpy (eV)
O=C(OC1CC1)[C-]1CCCc2nncnc2C1  C     15.436